Effects of one substituent (calculated, isolated molecules, 298.15 K, ±0.6 kcal/mol):

Addition of methanol to the carbonyl group with CO:

substituent: molecule; product; reaction enthalpy (kcal/mol)
4-pyridyl: CS(=O)(=O)CC(CC=O)c1ccncc1; COC(O)CC(CS(C)(=O)=O)c1ccncc1; -11.8
methyl: CC(CC=O)CS(C)(=O)=O; COC(O)CC(C)CS(C)(=O)=O; -12.1
dimethylphosphino: CP(C)C(CC=O)CS(C)(=O)=O; COC(O)CC(CS(C)(=O)=O)P(C)C; -13.1
aminomethyl: CS(=O)(=O)CC(CN)CC=O; COC(O)CC(CN)CS(C)(=O)=O; -11.2
phenyl: CS(=O)(=O)CC(CC=O)c1ccccc1; COC(O)CC(CS(C)(=O)=O)c1ccccc1; -12.5
H: CS(=O)(=O)CCCC=O; COC(O)CCCS(C)(=O)=O; -12.0
propynyl: CC#CC(CC=O)CS(C)(=O)=O; CC#CC(CC(O)OC)CS(C)(=O)=O; -13.0
hydroxy: CS(=O)(=O)CC(O)CC=O; COC(O)CC(O)CS(C)(=O)=O; -13.0
bromo: CS(=O)(=O)CC(Br)CC=O; COC(O)CC(Br)CS(C)(=O)=O; -11.6

Bond dissociation enthalpy:

substituent: molecule; product; bond dissociation enthalpy (kcal/mol)
bromo: CS(=O)NC(=S)NBr; CS(=O)NC(=S)[N]Br + [H]; 89.2
H: CS(=O)NC(N)=S; CS(=O)NC([NH])=S + [H]; 97.2
ethynyl: C#CNC(=S)NS(C)=O; C#C[N]C(=S)NS(C)=O + [H]; 91.1
2-thienyl: CS(=O)NC(=S)Nc1cccs1; CS(=O)NC(=S)[N]c1cccs1 + [H]; 85.4
hydroxymethyl: CS(=O)NC(=S)NCO; CS(=O)NC(=S)[N]CO + [H]; 102.0
isopropenyl: C=C(C)NC(=S)NS(C)=O; C=C(C)[N]C(=S)NS(C)=O + [H]; 89.9
4-methoxyphenyl: COc1ccc(NC(=S)NS(C)=O)cc1; COc1ccc([N]C(=S)NS(C)=O)cc1 + [H]; 89.1

substituent: molecule; product; bond dissociation enthalpy (kcal/mol)
4-(trifluoromethyl)phenyl: CCC(N=O)c1ccc(C(F)(F)F)cc1; CC[CH]c1ccc(C(F)(F)F)cc1 + [N]=O; 28.0
4-methoxyphenyl: CCC(N=O)c1ccc(OC)cc1; CC[CH]c1ccc(OC)cc1 + [N]=O; 28.7
propynyl: CC#CC(CC)N=O; CC#C[CH]CC + [N]=O; 27.8
nitro: CCC(N=O)[N+](=O)[O-]; CC[CH][N+](=O)[O-] + [N]=O; 32.2
H: CCCN=O; [CH2]CC + [N]=O; 40.1
methyl: CCC(C)N=O; C[CH]CC + [N]=O; 40.6